# Computed geometry and vibrations of O=N[C@H](O)CO, C2H5NO3 (isolated molecules, Å, at the energy minimum)

11
O=N[C@H](O)CO
O 2.276 0.315 -0.073
N 1.328 0.448 -0.805
C 0.050 0.667 -0.059
O 0.215 0.624 1.316
C -0.931 -0.402 -0.511
O -0.515 -1.675 -0.082
H -0.281 1.652 -0.407
H 1.172 0.565 1.466
H -0.976 -0.420 -1.598
H -1.918 -0.144 -0.121
H -0.420 -1.629 0.873

Harmonic vibrations (cm^-1): 106, 149, 260, 343, 382, 410, 504, 660, 781, 814, 904, 996, 1091, 1179, 1216, 1237, 1361, 1380, 1410, 1427, 1504, 1599, 3020, 3044, 3125, 3661, 3815
Zero-point energy: 218 kJ/mol
Entropy at 298.15 K (vibrations below 60 cm^-1 counted as 60): 329.1 J/(mol K)
Rotational constants (GHz): 5.720, 2.928, 2.577